## Enthalpies of isomers (computed, gas phase, 298.15 K, ±0.02 eV)

### C9H15NO4S

{"isomer": "C=C[C@@H](CS(C)(=O)=O)C(=O)NCC(C)=O", "enthalpy_above_the_lowest_of_these_ev": 0.000}
{"isomer": "C=C[C@@H](NC(C)=O)OC/C=C/S(C)(=O)=O", "enthalpy_above_the_lowest_of_these_ev": 1.058}

### C5H10O2SSi

{"isomer": "C=C[C@@H]([SiH3])OC(=O)CS", "enthalpy_above_the_lowest_of_these_ev": 0.000}
{"isomer": "C=C(/C=C/[SiH3])S(C)(=O)=O", "enthalpy_above_the_lowest_of_these_ev": 0.761}
{"isomer": "CS(=O)(=O)[C@@H]1C=C([SiH3])C1", "enthalpy_above_the_lowest_of_these_ev": 1.078}
{"isomer": "CS(=O)(=O)C1=C[C@@H]([SiH3])C1", "enthalpy_above_the_lowest_of_these_ev": 1.233}